**Geometry and vibrations, computed (gas phase, Å, at the energy minimum)**

**Cc1cccc2cc(S(=O)(=O)c3ccccc3)ccc12, C17H14O2S**

Vibrational wavenumbers, cm⁻¹: 15, 30, 34, 90, 134, 142, 180, 189, 196, 234, 246, 272, 306, 317, 353, 406, 416, 428, 455, 480, 497, 504, 545, 557, 574, 584, 622, 646, 656, 701, 721, 735, 767, 769, 800, 835, 838, 862, 910, 916, 935, 948, 983, 992, 996, 996, 1013, 1016, 1045, 1064, 1069, 1095, 1098, 1102, 1129, 1176, 1178, 1184, 1191, 1197, 1223, 1268, 1290, 1326, 1344, 1368, 1379, 1396, 1414, 1420, 1456, 1480, 1493, 1494, 1511, 1515, 1544, 1627, 1633, 1636, 1640, 1668, 3037, 3099, 3132, 3175, 3183, 3187, 3194, 3197, 3198, 3203, 3204, 3212, 3213, 3215
Zero-point energy: 167.2 kcal/mol
Entropy at 298.15 K (vibrations below 60 cm^-1 counted as 60): 536.7 J/(mol K)
Rotational constants (GHz): 0.605, 0.180, 0.177

34
Cc1cccc2cc(S(=O)(=O)c3ccccc3)ccc12
H 4.042 2.578 0.001
C -0.783 0.774 0.709
C 0.121 1.837 -2.728
C -2.692 -2.129 0.458
H -1.059 -4.113 3.353
C -1.507 -3.556 2.543
C 2.503 2.197 -2.809
H -3.165 -1.558 -0.328
H -3.044 -4.040 -0.443
S -2.215 0.293 1.617
H -1.983 -5.304 1.396
C -0.911 1.116 -0.612
H 4.292 0.902 -0.468
H 4.767 2.202 -1.561
C 0.232 1.484 -1.361
C 2.657 1.864 -1.484
C -2.032 -4.226 1.443
H 3.374 2.477 -3.386
C 1.504 1.495 -0.730
H -1.181 -1.627 3.460
O -2.020 0.689 2.981
H 1.160 2.452 -4.481
C 1.588 1.141 0.642
H -0.855 1.827 -3.195
C 0.472 0.786 1.354
H -1.887 1.115 -1.077
C 1.238 2.185 -3.437
C -1.565 -2.169 2.607
H 2.548 1.158 1.138
O -3.365 0.715 0.874
C -2.155 -1.470 1.560
C -2.627 -3.515 0.404
H 0.534 0.535 2.403
C 4.014 1.888 -0.842

**Cc1cccc2ccc(OC(F)(F)F)cc12, C12H9F3O**

Vibrational wavenumbers, cm⁻¹: 20, 57, 62, 133, 164, 190, 211, 227, 313, 331, 340, 424, 440, 472, 499, 520, 528, 539, 548, 607, 634, 640, 704, 723, 762, 767, 794, 844, 869, 883, 908, 916, 971, 974, 990, 1000, 1064, 1080, 1091, 1154, 1182, 1208, 1209, 1233, 1259, 1273, 1289, 1306, 1362, 1403, 1412, 1420, 1476, 1491, 1494, 1512, 1553, 1632, 1648, 1676, 3036, 3098, 3132, 3176, 3183, 3186, 3203, 3218, 3219
Zero-point energy: 115.6 kcal/mol
Entropy at 298.15 K (vibrations below 60 cm^-1 counted as 60): 473.2 J/(mol K)
Rotational constants (GHz): 1.193, 0.305, 0.259

25
Cc1cccc2ccc(OC(F)(F)F)cc12
H -2.860 0.742 3.222
C -0.495 -1.822 -1.419
C -1.171 1.622 2.204
C -0.259 1.532 1.181
F 3.182 -1.665 -3.589
C 0.591 0.253 -0.772
F 3.268 -1.047 -1.529
H 1.366 0.982 -0.956
H 1.793 2.175 1.081
H 0.714 3.049 0.002
F 2.289 -2.881 -2.052
H -2.156 -2.430 -0.233
C -2.163 0.636 2.403
C -1.385 -1.687 -0.386
C 2.505 -1.628 -2.456
H -2.995 -1.204 1.708
O 1.363 -0.954 -2.682
H 0.677 3.374 1.734
H -0.535 -2.658 -2.101
C -2.239 -0.443 1.566
H -1.129 2.471 2.874
C 0.493 -0.838 -1.588
C 0.788 2.591 0.989
C -0.321 0.410 0.301
C -1.321 -0.580 0.496

**Cc1cccc2nc(C#N)cc(N(C)N)c12, C12H12N4**

Vibrational wavenumbers, cm⁻¹: 54, 96, 120, 125, 150, 180, 199, 211, 243, 287, 299, 335, 346, 353, 418, 424, 455, 469, 502, 515, 539, 578, 594, 639, 674, 694, 703, 790, 818, 829, 881, 890, 920, 961, 985, 998, 1024, 1058, 1070, 1076, 1112, 1141, 1158, 1172, 1192, 1241, 1275, 1288, 1328, 1371, 1382, 1397, 1404, 1427, 1456, 1489, 1495, 1502, 1506, 1513, 1543, 1600, 1627, 1652, 1680, 2286, 2981, 3056, 3093, 3125, 3138, 3152, 3177, 3199, 3218, 3242, 3409, 3562
Zero-point energy: 140.2 kcal/mol
Entropy at 298.15 K (vibrations below 60 cm^-1 counted as 60): 483.3 J/(mol K)
Rotational constants (GHz): 0.698, 0.509, 0.311

28
Cc1cccc2nc(C#N)cc(N(C)N)c12
H -1.752 0.266 2.457
H 2.696 -0.676 -2.536
H 3.014 1.171 -1.365
N -0.979 -2.481 0.675
H -1.792 2.589 1.723
C 2.058 1.223 -0.847
H 2.242 1.452 0.199
C -1.472 -1.699 1.608
N -0.811 2.343 1.848
H -2.008 2.224 -0.468
C -0.109 -1.910 -0.202
H 1.500 2.058 -1.266
N -3.073 -2.762 3.364
H -0.616 1.645 -1.396
C 1.396 -2.316 -2.038
H 1.826 -2.972 -2.781
H 0.094 -3.800 -1.185
C 0.443 -2.778 -1.175
C -0.439 0.290 0.766
H -0.293 3.207 1.940
C 1.869 -0.995 -1.914
C -2.356 -2.315 2.573
C -0.912 2.236 -0.534
N -0.323 1.690 0.687
C 0.273 -0.537 -0.163
C -1.256 -0.312 1.696
H -0.576 3.263 -0.668
C 1.355 -0.103 -0.999